## Torsional profiles of CC(C)[C@@H]1CN1 (calculated, isolated molecules, the rest relaxed at each angle, atoms numbered as in the SMILES, hydrogens last, ±0.004 eV)

C1-C2-C4-C5 angle (degrees): relative energy (eV)
- 0: 0.098
- 15: 0.063
- 30: 0.063
- 45: 0.075
- 60: 0.106
- 75: 0.155
- 90: 0.181
- 105: 0.149
- 120: 0.074
- 135: 0.015
- 150: 0.000
- 165: 0.030
- 180: 0.093
- 195: 0.162
- 210: 0.182
- 225: 0.140
- 240: 0.088
- 255: 0.060
- 270: 0.058
- 285: 0.069
- 300: 0.110
- 315: 0.178
- 330: 0.209
- 345: 0.164